# Conformers of C=C/C=C\C(=C)[C@H]1CO1, computed (isolated molecules, atoms numbered as in the SMILES, hydrogens last, from a machine-learned potential, ±0.4 kJ/mol)

conformer	shape	ΔE (kJ/mol)
1	C1-C2-C3-C4 174°; C3-C4-C5-C6 -44°; C4-C5-C7-C8 -33°	0.00
2	C1-C2-C3-C4 179°; C3-C4-C5-C6 167°; C4-C5-C7-C8 107°	0.11
3	C1-C2-C3-C4 176°; C3-C4-C5-C6 -45°; C4-C5-C7-C8 106°	3.65
4	C1-C2-C3-C4 -175°; C3-C4-C5-C6 -177°; C4-C5-C7-C8 -148°	5.10
5	C1-C2-C3-C4 -174°; C3-C4-C5-C6 43°; C4-C5-C7-C8 -135°	9.66